Bond strengths of O=C(O)c1nnsn1, computed (gas phase, 298.15 K, from a machine-learned potential, ±1.9 kJ/mol):

bond: radicals formed | bond dissociation enthalpy (kJ/mol)
O-H: [O]C(=O)c1nnsn1 + hydrogen atom, [H] | 463.2
C-O: O=[C]c1nnsn1 + hydroxyl radical, [OH] | 457.4
C-C: O=[C]O + [c]1nnsn1 | 430.6